Conformers, computed (isolated molecules, atoms numbered as in the SMILES, hydrogens last, ±0.4 kJ/mol)

CS(=O)(=O)/C=C/c1ccccc1S[C@H]1CC[C@@H]2CNCCC[C@@H]21:

conformer	shape	ΔE (kJ/mol)
1	C1-S2-C5-C6 -112°; C5-C6-C7-C8 25°; C11-C12-S13-C14 -85°; C12-S13-C14-C15 176°	0.00
2	C1-S2-C5-C6 -118°; C5-C6-C7-C8 -167°; C11-C12-S13-C14 -113°; C12-S13-C14-C15 64°	6.26
3	C1-S2-C5-C6 113°; C5-C6-C7-C8 156°; C11-C12-S13-C14 88°; C12-S13-C14-C15 -65°	6.86
4	C1-S2-C5-C6 -106°; C5-C6-C7-C8 -14°; C11-C12-S13-C14 94°; C12-S13-C14-C15 73°	7.68
5	C1-S2-C5-C6 108°; C5-C6-C7-C8 33°; C11-C12-S13-C14 -123°; C12-S13-C14-C15 49°	10.70

CC(=O)n1nc(NC(=O)c2c(N)ncc3c2CCC[C@H]3S)cc1C:

conformer	shape	ΔE (kJ/mol)
1	C1-C2-N4-N5 0°; N5-C6-N7-C8 -180°; C6-N7-C8-O9 -4°; N7-C8-C10-C11 133°; C10-C11-N12-H29 29°; hydrogen bond N12-H···O9 2.08 Å	0.00
2	C1-C2-N4-N5 -2°; N5-C6-N7-C8 -153°; C6-N7-C8-O9 -174°; N7-C8-C10-C11 -115°; C10-C11-N12-H29 -169°; hydrogen bond N12-H···O9 2.28 Å	9.63
3	C1-C2-N4-N5 0°; N5-C6-N7-C8 -180°; C6-N7-C8-O9 -4°; N7-C8-C10-C11 129°; C10-C11-N12-H29 169°; hydrogen bond N12-H···O9 2.13 Å	9.92
4	C1-C2-N4-N5 1°; N5-C6-N7-C8 177°; C6-N7-C8-O9 2°; N7-C8-C10-C11 45°; C10-C11-N12-H29 168°	12.73
5	C1-C2-N4-N5 0°; N5-C6-N7-C8 -171°; C6-N7-C8-O9 -169°; N7-C8-C10-C11 66°; C10-C11-N12-H29 -166°	14.02

C/C(=N/O)c1ccc(F)cc1:

conformer	shape	ΔE (kJ/mol)
1	C2-N3-O4-H15 176°; C1-C2-C5-C6 -134°	0.00
2	C2-N3-O4-H15 176°; C1-C2-C5-C6 -143°	0.19